**Geometry and vibrations (computed, gas phase, Å, at the energy minimum)**

**CS(=O)(=O)c1cnc(CN)nc1, C6H9N3O2S**

21
CS(=O)(=O)c1cnc(CN)nc1
H 2.791 0.097 2.729
H -2.666 -2.268 -2.771
O -3.029 -1.706 -0.013
N 3.282 0.748 2.131
C -1.025 -0.100 -0.253
H -0.705 -1.672 1.183
C -1.804 -1.807 -2.294
C -0.354 -0.728 0.787
H -1.279 -1.165 -2.995
O -3.219 0.238 -1.565
H 1.948 2.338 2.257
H 2.824 2.249 0.752
S -2.455 -0.822 -0.981
N 0.726 -0.185 1.347
H -1.147 -2.567 -1.879
H -1.057 1.692 -1.448
C 2.328 1.642 1.506
H 3.741 0.188 1.426
C -0.550 1.138 -0.668
N 0.526 1.691 -0.115
C 1.123 0.997 0.863

Frequencies (harmonic, cm-1): 24, 45, 72, 132, 161, 209, 225, 244, 285, 319, 348, 398, 406, 444, 490, 542, 553, 648, 677, 760, 780, 834, 912, 924, 971, 976, 987, 1007, 1051, 1138, 1150, 1175, 1196, 1208, 1272, 1303, 1355, 1372, 1387, 1394, 1411, 1458, 1460, 1462, 1483, 1591, 1620, 1679, 3041, 3059, 3117, 3165, 3176, 3187, 3188, 3508, 3588
Zero-point energy: 100.9 kcal/mol
Entropy at 298.15 K (vibrations below 60 cm^-1 counted as 60): 451.7 J/(mol K)
Rotational constants (GHz): 2.352, 0.424, 0.395

**CS(=O)(=O)c1cnc(CO)nc1, C6H8N2O3S**

20
CS(=O)(=O)c1cnc(CO)nc1
H -0.886 -1.191 -4.010
H -1.368 0.200 -3.000
O -2.070 -2.108 -1.598
C -0.637 -0.591 -3.137
C 0.299 0.851 1.695
N -0.998 0.763 1.375
H 0.370 -0.195 -3.223
H 0.246 2.720 2.674
O 2.020 1.786 3.117
H 1.811 -1.059 -0.454
C -1.294 -0.003 0.332
C 1.005 -0.533 0.039
O 0.346 -2.650 -1.906
C -0.305 -0.670 -0.388
H 0.111 1.330 3.741
H 2.443 1.194 2.484
C 0.643 1.722 2.870
S -0.710 -1.695 -1.762
H -2.337 -0.108 0.064
N 1.312 0.236 1.085

Frequencies (harmonic, cm-1): 36, 53, 81, 133, 169, 213, 233, 280, 320, 338, 364, 407, 418, 461, 488, 540, 562, 651, 699, 752, 782, 850, 964, 976, 980, 1008, 1046, 1053, 1120, 1149, 1194, 1208, 1260, 1266, 1311, 1332, 1356, 1389, 1405, 1440, 1460, 1461, 1490, 1507, 1596, 1626, 3029, 3060, 3062, 3166, 3176, 3190, 3196, 3745
Zero-point energy: 93.0 kcal/mol
Entropy at 298.15 K (vibrations below 60 cm^-1 counted as 60): 445.9 J/(mol K)
Rotational constants (GHz): 2.370, 0.427, 0.395

**CS(=O)(=O)c1cnc(N)nc1, C5H7N3O2S**

18
CS(=O)(=O)c1cnc(N)nc1
O -1.063 -1.939 1.982
N 1.520 -0.811 -1.218
H 1.459 0.996 -3.852
C -0.688 0.502 2.757
H -0.807 1.524 2.408
H 0.357 0.260 2.930
S -1.343 -0.604 1.545
H 2.594 -0.220 -3.343
H -1.271 0.337 3.660
C 0.786 -1.019 -0.136
H 1.114 -1.793 0.546
N 1.827 0.392 -3.143
C -0.377 -0.298 0.121
H -1.681 1.202 -0.707
C -0.763 0.641 -0.831
C 1.070 0.140 -2.057
O -2.683 -0.185 1.259
N -0.051 0.873 -1.923

Frequencies (harmonic, cm-1): 46, 78, 154, 166, 224, 236, 284, 314, 350, 382, 413, 453, 499, 536, 557, 561, 659, 693, 785, 823, 887, 973, 976, 993, 1013, 1045, 1052, 1150, 1198, 1250, 1324, 1354, 1382, 1390, 1422, 1461, 1462, 1504, 1592, 1628, 1655, 3059, 3166, 3174, 3187, 3188, 3626, 3766
Zero-point energy: 83.0 kcal/mol
Entropy at 298.15 K (vibrations below 60 cm^-1 counted as 60): 418.7 J/(mol K)
Rotational constants (GHz): 2.614, 0.588, 0.538

**CS(=O)(=O)c1cncnc1, C5H6N2O2S**

16
CS(=O)(=O)c1cncnc1
O 0.973 0.393 2.333
C -0.538 -2.254 -1.651
S 0.031 0.889 1.376
H 0.969 2.994 1.196
H 0.140 2.525 -0.316
C -0.195 -0.367 0.161
C 0.779 -1.331 -0.063
H 1.753 1.841 0.079
C -1.367 -0.444 -0.582
H 1.694 -1.340 0.515
H -2.172 0.260 -0.419
C 0.806 2.195 0.476
N 0.614 -2.285 -0.979
N -1.545 -1.392 -1.500
H -0.675 -3.022 -2.400
O -1.268 1.337 1.776

Frequencies (harmonic, cm-1): 41, 111, 168, 220, 246, 308, 315, 399, 414, 418, 533, 556, 633, 732, 752, 795, 940, 976, 977, 1006, 1031, 1054, 1108, 1163, 1190, 1209, 1213, 1355, 1366, 1389, 1434, 1457, 1461, 1463, 1601, 1612, 3060, 3166, 3176, 3193, 3193, 3202
Zero-point energy: 72.4 kcal/mol
Entropy at 298.15 K (vibrations below 60 cm^-1 counted as 60): 390.4 J/(mol K)
Rotational constants (GHz): 2.637, 0.847, 0.750

**CS(=O)(=O)c1ncc(C#N)cn1, C6H5N3O2S**

17
CS(=O)(=O)c1ncc(C#N)cn1
C 1.542 -1.301 0.850
N 1.463 -0.521 -0.220
H -1.386 2.505 -2.680
C 0.473 -1.430 1.741
N 0.620 -2.953 3.828
H -1.460 2.458 -0.893
O 0.350 0.290 -2.974
H -1.544 -0.756 2.112
C 0.312 0.121 -0.379
C 0.557 -2.273 2.894
H -2.092 1.083 -1.855
O 1.227 2.200 -1.645
C -0.680 -0.703 1.463
S 0.264 1.164 -1.847
H 2.468 -1.837 1.009
C -1.348 1.870 -1.797
N -0.767 0.084 0.391

Frequencies (harmonic, cm-1): 30, 60, 115, 167, 192, 218, 264, 278, 317, 339, 392, 486, 500, 510, 543, 559, 599, 648, 781, 800, 836, 967, 978, 979, 996, 1056, 1173, 1200, 1226, 1265, 1284, 1358, 1394, 1405, 1446, 1454, 1458, 1580, 1626, 2288, 3070, 3174, 3195, 3196, 3198
Zero-point energy: 70.9 kcal/mol
Entropy at 298.15 K (vibrations below 60 cm^-1 counted as 60): 431.7 J/(mol K)
Rotational constants (GHz): 2.639, 0.443, 0.411

**CS(=O)(=O)c1ncc(C(F)(F)F)cn1, C6H5F3N2O2S**

19
CS(=O)(=O)c1ncc(C(F)(F)F)cn1
H 0.066 -2.403 0.461
F 2.437 -2.854 1.284
C 1.564 0.590 0.871
O -0.724 2.243 -2.394
H 2.417 1.089 1.310
H -2.258 -0.103 -2.454
S -1.448 1.761 -1.259
F 3.557 -1.088 1.817
N 0.705 1.344 0.191
H -3.383 1.287 -2.378
C -0.324 0.697 -0.340
O -2.023 2.669 -0.318
H -3.198 0.211 -0.961
F 1.934 -1.755 3.064
C 0.266 -1.341 0.403
N -0.606 -0.597 -0.283
C 1.381 -0.782 1.005
C -2.699 0.654 -1.815
C 2.336 -1.625 1.796

Frequencies (harmonic, cm-1): 2, 30, 54, 118, 154, 207, 217, 222, 259, 315, 334, 393, 404, 418, 441, 510, 516, 564, 586, 626, 644, 730, 782, 806, 829, 972, 978, 980, 1003, 1040, 1113, 1174, 1196, 1198, 1217, 1252, 1301, 1358, 1361, 1392, 1419, 1454, 1455, 1460, 1605, 1640, 3070, 3174, 3196, 3199, 3200
Zero-point energy: 75.1 kcal/mol
Entropy at 298.15 K (vibrations below 60 cm^-1 counted as 60): 469.1 J/(mol K)
Rotational constants (GHz): 1.809, 0.286, 0.272